Reaction thermochemistry, computed (isolated molecules, 298.15 K, ±3 kJ/mol)

reaction: type; ΔH (kJ/mol); ΔG (kJ/mol)
CS(=O)C1CCOC1=O + chlorine, ClCl → CS(=O)C1CC(Cl)OC1=O + hydrogen chloride, Cl: chlorination of a saturated carbon; -126; -124
CS(=O)C1CCOC1=O + chlorine, ClCl → CS(=O)C1(Cl)CCOC1=O + hydrogen chloride, Cl: chlorination of a saturated carbon; -111; -108